Relaxed molecules: computed positions (Å); atoms in the order of the SMILES, hydrogens last

atom x y z
C1 -1.143 1.431 -0.067
P2 -0.667 -0.317 -0.379
C3 0.819 -0.042 -1.417
C4 0.164 -0.659 1.232
S5 0.951 -2.292 1.265
H6 -1.526 1.866 -0.989
H7 -0.299 2.029 0.282
H8 -1.939 1.468 0.677
H9 1.480 0.708 -0.982
H10 1.362 -0.980 -1.520
H11 0.511 0.286 -2.409
H12 -0.561 -0.577 2.042
H13 0.967 0.058 1.419
H14 -0.120 -2.979 0.847

Bonds of each atom but hydrogen, with their lengths:
C1: P2 1.838, H6 1.089, H7 1.092, H8 1.090
P2: C1 1.838, C3 1.833, C4 1.845
C3: P2 1.833, H9 1.090, H10 1.089, H11 1.089
C4: P2 1.845, S5 1.813, H12 1.090, H13 1.093
S5: C4 1.813, H14 1.339

SMILES: CP(C)CS

atom x y z
N1 4.519 -1.950 1.466
C2 3.585 -1.751 0.810
C3 2.427 -1.505 -0.002
C4 2.303 -2.134 -1.240
C5 1.182 -1.878 -2.017
C6 0.198 -1.008 -1.563
C7 0.313 -0.373 -0.323
C8 -0.735 0.549 0.161
C9 -1.369 1.432 -0.717
C10 -2.355 2.302 -0.270
C11 -2.701 2.276 1.069
F12 -3.654 3.112 1.508
C13 -2.099 1.416 1.969
C14 -1.114 0.553 1.505
C15 1.442 -0.630 0.455
H16 3.075 -2.808 -1.581
H17 1.070 -2.363 -2.976
H18 -0.683 -0.835 -2.167
H19 -1.074 1.457 -1.757
H20 -2.846 2.994 -0.937
H21 -2.406 1.420 3.004
H22 -0.652 -0.139 2.195
H23 1.572 -0.136 1.407

Bonds of each atom but hydrogen, with their lengths:
N1: C2 1.159
C2: N1 1.159, C3 1.436
C3: C2 1.436, C4 1.394, C15 1.395
C4: C3 1.394, C5 1.388, H16 1.080
C5: C4 1.388, C6 1.390, H17 1.080
C6: C5 1.390, C7 1.398, H18 1.082
C7: C6 1.398, C8 1.477, C15 1.395
C8: C7 1.477, C9 1.397, C14 1.396
C9: C8 1.397, C10 1.389, H19 1.081
C10: C9 1.389, C11 1.383, H20 1.079
C11: C10 1.383, F12 1.342, C13 1.383
F12: C11 1.342
C13: C11 1.383, C14 1.389, H21 1.080
C14: C8 1.396, C13 1.389, H22 1.081
C15: C3 1.395, C7 1.395, H23 1.080

Triple bond: N1#C2
Aromatic bonds: C3:C4, C3:C15, C4:C5, C5:C6, C6:C7, C7:C15, C8:C9, C8:C14, C9:C10, C10:C11, C11:C13, C13:C14

SMILES: N#Cc1cccc(-c2ccc(F)cc2)c1

atom x y z
O1 -3.093 -2.056 -0.840
P2 -1.655 -1.980 -1.095
O3 -0.694 -2.823 -0.208
O4 -1.188 -2.364 -2.536
O5 -1.149 -0.468 -0.904
P6 -1.451 0.184 0.541
O7 -0.910 -0.698 1.578
O8 -2.988 0.438 0.527
O9 -0.887 1.623 0.471
C10 0.450 1.917 0.962
C11 1.498 1.527 -0.024
C12 2.040 0.125 0.002
C13 2.882 1.262 0.504
H14 -0.607 -2.392 0.667
H15 -1.929 -2.392 -3.149
H16 -3.449 -0.349 0.179
H17 0.435 2.989 1.138
H18 0.593 1.395 1.908
H19 1.425 2.010 -0.988
H20 2.301 -0.325 -0.943
H21 1.625 -0.550 0.736
H22 3.715 1.588 -0.097
H23 3.032 1.339 1.570

Bonds of each atom but hydrogen, with their lengths:
O1: P2 1.462
P2: O1 1.462, O3 1.556, O4 1.563, O5 1.606
O3: P2 1.556, H14 0.979
O4: P2 1.563, H15 0.962
O5: P2 1.606, P6 1.614
P6: O5 1.614, O7 1.465, O8 1.558, O9 1.547
O7: P6 1.465
O8: P6 1.558, H16 0.976
O9: P6 1.547, C10 1.454
C10: O9 1.454, C11 1.491, H17 1.086, H18 1.090
C11: C10 1.491, C12 1.503, C13 1.505, H19 1.081
C12: C11 1.503, C13 1.501, H20 1.079, H21 1.080
C13: C11 1.505, C12 1.501, H22 1.078, H23 1.079

Double bonds: O1=P2, P6=O7

SMILES: O=P(O)(O)O[P@](=O)(O)OCC1CC1